Bonds broken and formed (calculated, gas phase, 298.15 K, bond dissociation enthalpies in kJ/mol, ±2 kJ/mol):

CCC(=O)C=CCC(=O)O + BrBr (bromine) → CBr (bromomethane) + O=C(O)CC=CC(=O)CBr; broken C-C in CCC(=O)C=CCC(=O)O 353.6, Br-Br in BrBr (bromine) 192.5; formed C-Br in CBr (bromomethane) 293.5, C-Br in O=C(O)CC=CC(=O)CBr 261.2; ΔH 546.1 - 554.7 = -8.6 kJ/mol

CCC(=O)C=CCc1ccccc1 + S (hydrogen sulfide) → Sc1ccccc1 (thiophenol) + CC=CC(=O)CC; broken C-C in CCC(=O)C=CCc1ccccc1 359.1, S-H in S (hydrogen sulfide) 380.5; formed C-S in Sc1ccccc1 (thiophenol) 366.4, C-H in CC=CC(=O)CC 354.7; ΔH 739.6 - 721.1 = 18.5 kJ/mol